Reaction thermochemistry, calculated (gas phase, 298.15 K, machine-learned potential, ±0.6 kcal/mol)

reaction	ΔH (kcal/mol)	Gibbs energy of reaction (kcal/mol)
NC(F)C(=O)NCC(F)(F)F + chlorine (ClCl) ⇌ NC(F)C(=O)NC(Cl)C(F)(F)F + hydrogen chloride (Cl)	-25.7	-24.8
NC(F)C(=O)NCC(F)(F)F + methane (C) ⇌ CC(=O)NCC(F)(F)F + NCF	2.1	-0.8
NC(F)C(=O)NCC1CC1 + hydrogen ([H][H]) ⇌ CC(C)CNC(=O)C(N)F	-38.0	-29.9
NC(F)C(=O)NCC1CC1 + methane (C) ⇌ methylcyclopropane (CC1CC1) + CNC(=O)C(N)F	4.8	2.2
NC(F)C(=O)NCC=O + chlorine (ClCl) ⇌ NC(F)C(=O)NC(Cl)C=O + hydrogen chloride (Cl)	-28.0	-27.5
NC(F)C(=O)NCC=O + hydrogen peroxide (OO) ⇌ NC(F)C(=O)NCC(=O)O + water (O)	-86.9	-85.4
NC(F)C(=O)NCCO + methane (C) ⇌ CC(N)F + O=CNCCO	3.4	1.3
NC(F)C(=O)NCCO + chlorine (ClCl) ⇌ NC(F)(Cl)C(=O)NCCO + hydrogen chloride (Cl)	-28.9	-28.8
NC(F)C(=O)NCCl + water (O) ⇌ NC(F)C(=O)O + NCCl	3.3	2.1
NC(F)C(=O)NCCl + methane (C) ⇌ CC(N)F + O=CNCCl	4.2	2.2
NC(F)C(=O)NCO + chlorine (ClCl) ⇌ NC(F)(Cl)C(=O)NCO + hydrogen chloride (Cl)	-31.0	-30.3
NC(F)C(=O)NCO + water (O) ⇌ NC(F)C(=O)O + NCO	7.8	6.2
NC(F)C(=O)NCS + methane (C) ⇌ CC(N)F + O=CNCS	3.6	1.5
NC(F)C(=O)NCS + water (O) ⇌ NC(F)C(=O)O + NCS	7.4	5.7
NC(F)C(=O)NC[N+](=O)[O-] + methane (C) ⇌ CC(=O)NC[N+](=O)[O-] + NCF	1.4	-1.7
NC(F)C(=O)NC[N+](=O)[O-] + chlorine (ClCl) ⇌ NC(F)(Cl)C(=O)NC[N+](=O)[O-] + hydrogen chloride (Cl)	-30.4	-29.7